**Calculated bond dissociation enthalpies (gas phase, 298.15 K, ±0.5 kcal/mol)**

COP(=O)(OC)OC1CC(C2CC2)CO1:

bond: radicals formed, bond dissociation enthalpy (kcal/mol)
C-O: methyl radical ([CH3]) + COP([O])(=O)OC1CC(C2CC2)CO1, 90.4
O-P: methoxy radical (C[O]) + CO[P](=O)OC1CC(C2CC2)CO1, 113.1
O-P: CO[P](=O)OC + [O]C1CC(C2CC2)CO1, 112.2
C-O: COP([O])(=O)OC + [CH]1CC(C2CC2)CO1, 95.0
C-C: COP(=O)(OC)OC1C[CH]CO1 + [CH]1CC1, 96.8
C-H: [CH2]OP(=O)(OC)OC1CC(C2CC2)CO1 + hydrogen atom ([H]), 99.2
C-H: COP(=O)(OC)O[C]1CC(C2CC2)CO1 + hydrogen atom ([H]), 99.0
C-H: COP(=O)(OC)OC1[CH]C(C2CC2)CO1 + hydrogen atom ([H]), 99.6
C-H: COP(=O)(OC)OC1C[C](C2CC2)CO1 + hydrogen atom ([H]), 96.6
C-H: COP(=O)(OC)OC1CC([C]2CC2)CO1 + hydrogen atom ([H]), 107.0
C-H: COP(=O)(OC)OC1CC(C2[CH]C2)CO1 + hydrogen atom ([H]), 108.9
C-H: COP(=O)(OC)OC1CC(C2CC2)[CH]O1 + hydrogen atom ([H]), 95.8

COP(=O)(OC)OC1CCCO1:

C-O: methyl radical ([CH3]) + COP([O])(=O)OC1CCCO1, 90.2
O-P: methoxy radical (C[O]) + CO[P](=O)OC1CCCO1, 112.2
O-P: CO[P](=O)OC + [O]C1CCCO1, 112.1
C-O: COP([O])(=O)OC + [CH]1CCCO1, 94.8
C-H: [CH2]OP(=O)(OC)OC1CCCO1 + hydrogen atom ([H]), 99.8
C-H: COP(=O)(OC)O[C]1CCCO1 + hydrogen atom ([H]), 97.8
C-H: COP(=O)(OC)OC1[CH]CCO1 + hydrogen atom ([H]), 99.7
C-H: COP(=O)(OC)OC1C[CH]CO1 + hydrogen atom ([H]), 97.9
C-H: COP(=O)(OC)OC1CC[CH]O1 + hydrogen atom ([H]), 95.8

CP(C)(=O)C1CC(C=O)CO1:

C-P: methyl radical ([CH3]) + C[P](=O)C1CC(C=O)CO1, 85.9
C-P: C[P](C)=O + O=CC1C[CH]OC1, 79.2
C-C: CP(C)(=O)C1C[CH]CO1 + formyl radical ([CH]=O), 81.9
C-H: [CH2]P(C)(=O)C1CC(C=O)CO1 + hydrogen atom ([H]), 103.6
C-H: CP(C)(=O)[C]1CC(C=O)CO1 + hydrogen atom ([H]), 90.0
C-H: CP(C)(=O)C1[CH]C(C=O)CO1 + hydrogen atom ([H]), 98.0
C-H: CP(C)(=O)C1C[C](C=O)CO1 + hydrogen atom ([H]), 88.9
C-H: CP(C)(=O)C1CC([C]=O)CO1 + hydrogen atom ([H]), 89.9
C-H: CP(C)(=O)C1CC(C=O)[CH]O1 + hydrogen atom ([H]), 95.0

CS(=O)(=O)C1CC(C(N)=O)CO1:

C-S: methyl radical ([CH3]) + NC(=O)C1COC([S](=O)=O)C1, 71.8
C-S: C[S](=O)=O + NC(=O)C1C[CH]OC1, 69.6
C-C: CS(=O)(=O)C1C[CH]CO1 + N[C]=O, 87.2
C-N: CS(=O)(=O)C1CC([C]=O)CO1 + amino radical ([NH2]), 101.1
C-H: [CH2]S(=O)(=O)C1CC(C(N)=O)CO1 + hydrogen atom ([H]), 104.9
C-H: CS(=O)(=O)[C]1CC(C(N)=O)CO1 + hydrogen atom ([H]), 95.0
C-H: CS(=O)(=O)C1[CH]C(C(N)=O)CO1 + hydrogen atom ([H]), 97.1
C-H: CS(=O)(=O)C1C[C](C(N)=O)CO1 + hydrogen atom ([H]), 94.3
N-H: CS(=O)(=O)C1CC(C([NH])=O)CO1 + hydrogen atom ([H]), 114.6
C-H: CS(=O)(=O)C1CC(C(N)=O)[CH]O1 + hydrogen atom ([H]), 97.2

CS(=O)(=O)C1CC(C=O)CO1:

C-S: methyl radical ([CH3]) + O=CC1COC([S](=O)=O)C1, 71.5
C-S: C[S](=O)=O + O=CC1C[CH]OC1, 68.9
C-C: CS(=O)(=O)C1C[CH]CO1 + formyl radical ([CH]=O), 81.7
C-H: [CH2]S(=O)(=O)C1CC(C=O)CO1 + hydrogen atom ([H]), 104.7
C-H: CS(=O)(=O)[C]1CC(C=O)CO1 + hydrogen atom ([H]), 96.2
C-H: CS(=O)(=O)C1[CH]C(C=O)CO1 + hydrogen atom ([H]), 98.8
C-H: CS(=O)(=O)C1C[C](C=O)CO1 + hydrogen atom ([H]), 89.3
C-H: CS(=O)(=O)C1CC([C]=O)CO1 + hydrogen atom ([H]), 90.0
C-H: CS(=O)(=O)C1CC(C=O)[CH]O1 + hydrogen atom ([H]), 96.8

CS(=O)(=O)C1CC(CN)CO1:

C-S: methyl radical ([CH3]) + NCC1COC([S](=O)=O)C1, 70.8
C-S: C[S](=O)=O + NCC1C[CH]OC1, 69.1
C-C: CS(=O)(=O)C1C[CH]CO1 + [CH2]N, 81.9
C-N: [CH2]C1COC(S(C)(=O)=O)C1 + amino radical ([NH2]), 86.2
C-H: [CH2]S(=O)(=O)C1CC(CN)CO1 + hydrogen atom ([H]), 104.6
C-H: CS(=O)(=O)[C]1CC(CN)CO1 + hydrogen atom ([H]), 94.9
C-H: CS(=O)(=O)C1[CH]C(CN)CO1 + hydrogen atom ([H]), 98.5
C-H: CS(=O)(=O)C1C[C](CN)CO1 + hydrogen atom ([H]), 97.3
C-H: CS(=O)(=O)C1CC([CH]N)CO1 + hydrogen atom ([H]), 92.3
N-H: CS(=O)(=O)C1CC(C[NH])CO1 + hydrogen atom ([H]), 100.1
C-H: CS(=O)(=O)C1CC(CN)[CH]O1 + hydrogen atom ([H]), 96.5

CS(=O)(=O)C1CC(Cl)CO1:

C-S: methyl radical ([CH3]) + O=[S](=O)C1CC(Cl)CO1, 71.7
C-S: C[S](=O)=O + ClC1C[CH]OC1, 68.2
C-Cl: CS(=O)(=O)C1C[CH]CO1 + chlorine atom ([Cl]), 83.0
C-H: [CH2]S(=O)(=O)C1CC(Cl)CO1 + hydrogen atom ([H]), 104.7
C-H: CS(=O)(=O)[C]1CC(Cl)CO1 + hydrogen atom ([H]), 95.7
C-H: CS(=O)(=O)C1[CH]C(Cl)CO1 + hydrogen atom ([H]), 98.0
C-H: CS(=O)(=O)C1C[C](Cl)CO1 + hydrogen atom ([H]), 97.7
C-H: CS(=O)(=O)C1CC(Cl)[CH]O1 + hydrogen atom ([H]), 94.6

CS(=O)(=O)C1CC(F)CO1:

C-S: methyl radical ([CH3]) + O=[S](=O)C1CC(F)CO1, 71.4
C-S: C[S](=O)=O + FC1C[CH]OC1, 68.6
C-F: CS(=O)(=O)C1C[CH]CO1 + fluorine atom ([F]), 113.0
C-H: [CH2]S(=O)(=O)C1CC(F)CO1 + hydrogen atom ([H]), 104.7
C-H: CS(=O)(=O)[C]1CC(F)CO1 + hydrogen atom ([H]), 96.1
C-H: CS(=O)(=O)C1[CH]C(F)CO1 + hydrogen atom ([H]), 99.9
C-H: CS(=O)(=O)C1C[C](F)CO1 + hydrogen atom ([H]), 102.1
C-H: CS(=O)(=O)C1CC(F)[CH]O1 + hydrogen atom ([H]), 96.3